# Calculated electron affinities of radicals (isolated molecules, 298.15 K, machine-learned potential, ±2 kJ/mol)

| radical | anion | electron affinity (kJ/mol) |
| --- | --- | --- |
| [CH2]C(=O)Oc1cnccc1C(N)=O | [CH2-]C(=O)Oc1cnccc1C(N)=O | 277 |
| CC(=O)Oc1cnccc1C([NH])=O | CC(=O)Oc1cnccc1C([NH-])=O | 340 |